Vibrations, computed (gas phase, harmonic)

O/C=C(\c1ccc(F)cc1)C1CC1, C11H11FO

Harmonic vibrations (cm^-1): 45, 74, 82, 132, 193, 196, 241, 320, 333, 390, 414, 423, 489, 501, 533, 577, 617, 656, 681, 742, 795, 835, 837, 840, 858, 895, 905, 935, 969, 987, 1032, 1044, 1053, 1084, 1094, 1112, 1139, 1177, 1193, 1206, 1218, 1253, 1266, 1304, 1320, 1339, 1402, 1424, 1440, 1470, 1514, 1551, 1631, 1655, 1705, 3140, 3142, 3158, 3182, 3202, 3215, 3217, 3224, 3231, 3248, 3779
Zero-point energy: 507.6 kJ/mol
Entropy at 298.15 K (vibrations below 60 cm^-1 counted as 60): 443.0 J/(mol K)
Rotational constants (GHz): 1.519, 0.469, 0.381

OC/C(=C/C1CC1)C1CC1, C9H14O

Harmonic vibrations (cm^-1): 42, 57, 91, 140, 154, 213, 266, 307, 324, 370, 425, 460, 561, 653, 734, 783, 805, 827, 840, 863, 884, 912, 925, 950, 966, 1000, 1049, 1053, 1054, 1076, 1084, 1088, 1130, 1141, 1180, 1203, 1205, 1208, 1221, 1238, 1278, 1344, 1361, 1387, 1420, 1452, 1468, 1474, 1509, 1512, 1516, 1706, 3030, 3097, 3121, 3144, 3149, 3150, 3154, 3166, 3194, 3231, 3240, 3245, 3252, 3828
Zero-point energy: 555.7 kJ/mol
Entropy at 298.15 K (vibrations below 60 cm^-1 counted as 60): 425.1 J/(mol K)
Rotational constants (GHz): 2.228, 0.746, 0.633

OC/C(=C\C1CC1)C1CC1, C9H14O

Harmonic vibrations (cm^-1): 45, 51, 69, 113, 139, 210, 253, 286, 324, 339, 450, 486, 501, 666, 749, 782, 803, 828, 835, 876, 882, 924, 926, 945, 975, 1004, 1048, 1052, 1058, 1076, 1080, 1087, 1128, 1142, 1170, 1203, 1204, 1210, 1222, 1230, 1256, 1329, 1362, 1412, 1418, 1434, 1471, 1474, 1512, 1515, 1518, 1720, 3053, 3100, 3132, 3143, 3144, 3149, 3153, 3161, 3192, 3231, 3231, 3244, 3245, 3833
Zero-point energy: 555.1 kJ/mol
Entropy at 298.15 K (vibrations below 60 cm^-1 counted as 60): 431.9 J/(mol K)
Rotational constants (GHz): 1.753, 0.830, 0.627

OC/C(=C\F)C1CC1, C6H9FO

Harmonic vibrations (cm^-1): 60, 78, 160, 190, 243, 281, 336, 360, 471, 563, 650, 767, 801, 837, 868, 918, 933, 988, 1052, 1063, 1072, 1084, 1141, 1166, 1196, 1204, 1225, 1260, 1349, 1388, 1417, 1433, 1472, 1512, 1517, 1729, 3060, 3112, 3145, 3155, 3169, 3227, 3234, 3247, 3837
Zero-point energy: 370.7 kJ/mol
Entropy at 298.15 K (vibrations below 60 cm^-1 counted as 60): 381.2 J/(mol K)
Rotational constants (GHz): 2.454, 1.598, 1.078